# Computed bond lengths and angles (isolated molecules, atoms numbered as in the SMILES, hydrogens last)

## CS(=O)(=O)COC(=O)OCC#N

bond: length (Å)
C1-S2: 1.763
S2=O3: 1.431
S2=O4: 1.431
S2-C5: 1.793
C5-O6: 1.414
O6-C7: 1.344
C7=O8: 1.194
C7-O9: 1.338
O9-C10: 1.426
C10-C11: 1.467
C11#N12: 1.155

angle: value (degrees)
C1-S2-O3: 108.1
C1-S2-O4: 109.2
C1-S2-C5: 103.3
O3-S2-O4: 121.4
O3-S2-C5: 107.4
O4-S2-C5: 106.0
S2-C5-O6: 109.6
C5-O6-C7: 114.7
O6-C7-O8: 126.9
O6-C7-O9: 106.9
O8-C7-O9: 126.2
C7-O9-C10: 113.4
O9-C10-C11: 111.3
C10-C11-N12: 178.8

## CS(=O)(=O)COC(=O)OCCC(=O)O

bond: length (Å)
C1-S2: 1.756
S2=O3: 1.431
S2=O4: 1.440
S2-C5: 1.796
C5-O6: 1.412
O6-C7: 1.359
C7=O8: 1.195
C7-O9: 1.325
O9-C10: 1.441
C10-C11: 1.522
C11-C12: 1.503
C12=O13: 1.208
C12-O14: 1.332

angle: value (degrees)
C1-S2-O3: 109.7
C1-S2-O4: 108.8
C1-S2-C5: 105.7
O3-S2-O4: 119.3
O3-S2-C5: 104.3
O4-S2-C5: 108.1
S2-C5-O6: 113.6
C5-O6-C7: 115.3
O6-C7-O8: 124.5
O6-C7-O9: 112.3
O8-C7-O9: 123.2
C7-O9-C10: 121.7
O9-C10-C11: 110.7
C10-C11-C12: 109.7

## C[S@@](=O)COC(=O)OCC(F)(F)F

bond: length (Å)
C1-S2: 1.795
S2=O3: 1.480
S2-C4: 1.826
C4-O5: 1.412
O5-C6: 1.344
C6=O7: 1.196
C6-O8: 1.333
O8-C9: 1.419
C9-C10: 1.508
C10-F11: 1.336
C10-F12: 1.332
C10-F13: 1.330

angle: value (degrees)
C1-S2-O3: 106.3
C1-S2-C4: 95.9
O3-S2-C4: 105.3
S2-C4-O5: 108.8
C4-O5-C6: 114.6
O5-C6-O7: 126.8
O5-C6-O8: 107.0
O7-C6-O8: 126.1
C6-O8-C9: 113.1
O8-C9-C10: 106.6
C9-C10-F11: 108.9
C9-C10-F12: 111.8
C9-C10-F13: 112.2
F11-C10-F12: 107.9

## C[S@@](=O)COC(=O)OC[C@@H]1CO1

bond: length (Å)
C1-S2: 1.795
S2=O3: 1.483
S2-C4: 1.829
C4-O5: 1.408
O5-C6: 1.353
C6=O7: 1.197
C6-O8: 1.327
O8-C9: 1.441
C9-C10: 1.500
C10-C11: 1.458
C11-O12: 1.438
O12-C10: 1.424

angle: value (degrees)
C1-S2-O3: 106.1
C1-S2-C4: 95.9
O3-S2-C4: 105.3
S2-C4-O5: 108.6
C4-O5-C6: 114.1
O5-C6-O7: 125.4
O5-C6-O8: 107.1
O7-C6-O8: 127.5
C6-O8-C9: 114.6
O8-C9-C10: 109.1
C9-C10-C11: 120.4
C9-C10-O12: 114.6
C11-C10-O12: 59.9
C10-C11-O12: 58.9